Reaction energies (computed, gas phase, 298.15 K, ±0.03 eV):

reaction: ΔH (eV) | Gibbs energy of reaction (eV) | log10 K
O=[N+]([O-])N=CC=CC(F)F + C (methane) = CC=CC=N[N+](=O)[O-] + FCF: 0.111 | 0.041 | -0.7
O=[N+]([O-])N=CC=CC(F)F + C=CC=C (1,3-butadiene) = O=[N+]([O-])N=CC1CC=CCC1C(F)F: -1.734 | -1.072 | 18.1
CCCCCC(C)=O + C#N (hydrogen cyanide) = CCCCCC(C)(O)C#N: -0.457 | 0.046 | -0.8
CCCCCC(C)=O + [H][H] (hydrogen) = CCCCCC(C)O: -0.566 | -0.176 | 3.0
N#CCCNC(=O)C(N)CCl + O (water) = NC(=O)CCNC(=O)C(N)CCl: -0.792 | -0.323 | 5.5
N#CCCNC(=O)C(N)CCl + O (water) = N#CCCN + NC(CCl)C(=O)O: 0.419 | 0.355 | -6.0
CC(C)(C)C1CCN(C(=O)O)C1 + ClCl (chlorine) = CC(C)(C)C1CCN(C(=O)O)C1Cl + Cl (hydrogen chloride): -1.364 | -1.324 | 22.4
CC(C)(C)C1CCN(C(=O)O)C1 + C (methane) = CC (ethane) + CC(C)C1CCN(C(=O)O)C1: 0.156 | 0.097 | -1.6